Tautomeric equilibria, computed (isolated molecules, 298.15 K, ±0.6 kcal/mol):

tautomer A: tautomer B, ΔH (A to B) (kcal/mol), ΔG (A to B) (kcal/mol)
CC(=O)COC(=O)C=CBr: C=C(O)COC(=O)C=CBr, 10.1, 11.0
CC(=O)COC(=O)C=CBr: CC(O)=COC(=O)C=CBr, 11.1, 11.5
O=C(CO)c1cccc(C2CC2)c1: O=CC(O)c1cccc(C2CC2)c1, 6.2, 6.2
O=C(CO)c1cccc(C2CC2)c1: OC=C(O)c1cccc(C2CC2)c1, 10.2, 10.2
CC(=O)OC1CC(N(C)C)OC1=O: C=C(O)OC1CC(N(C)C)OC1=O, 24.1, 25.1
CC(=O)OC1CC(N(C)C)OC1=O: C=C(O)OC1=C(O)OC(N(C)C)C1, 53.0, 53.0
CC(=O)OC1CC(N(C)C)OC1=O: CC(=O)OC1=C(O)OC(N(C)C)C1, 23.4, 23.7
O=c1cc(CCl)cc[nH]1: Oc1cc(CCl)ccn1, -0.2, -0.1
COc1nc2ccc(SC)cc2[nH]1: COc1nc2cc(SC)ccc2[nH]1, 0.2, 0.2
O=C(O)C1COCO1: OC(O)=C1COCO1, 25.6, 24.4